Geometry, computed (isolated molecules, Å, at the energy minimum)

23
C10H10N2O
H 2.0834 2.5045 -1.5771
C -0.3845 -2.3494 0.9013
O 2.6681 1.5372 0.7372
H -3.3590 1.5220 -0.9756
C 1.7444 1.4943 -1.3656
H 2.4774 2.2244 1.3799
C -1.3707 1.0039 -0.3791
C 1.5630 -0.9092 0.9214
H 2.6076 -0.7655 1.1466
C -0.5465 -0.0398 0.1015
H 1.5251 -2.9461 1.6207
N -2.4727 -1.5381 0.0995
C 0.9377 -2.1471 1.1907
H -4.2372 -0.7671 -0.5677
C -1.1537 -1.2967 0.3510
H 2.5257 0.7787 -1.6348
C 0.8434 0.1223 0.3739
H 0.8493 1.2809 -1.9449
C -3.1942 -0.5481 -0.3727
H -0.9520 1.9879 -0.5322
N 1.4169 1.3936 0.0552
C -2.6946 0.7496 -0.6167
H -0.8771 -3.2922 1.0873

Structure: CN(O)c1cccc2ncccc12

16
C5H7N3O
C 1.6073 -1.2748 -1.4726
C -2.1007 1.1116 0.8126
H 1.8796 -0.2679 1.4282
H 2.6453 -1.2691 -1.7903
H 0.9663 -0.9629 -2.2885
H -3.0454 1.5206 1.1315
N -0.7352 0.1867 -0.9207
N 1.4629 -0.3217 -0.3977
H 1.3328 -2.2791 -1.1430
C -1.0384 0.9566 1.6844
H -2.6708 0.7661 -1.2398
N 0.1342 0.4524 1.3011
C -1.8850 0.6941 -0.4983
H -1.1173 1.2374 2.7265
O 2.3334 -0.6558 0.6577
C 0.2311 0.1059 0.0089

Structure: CN(O)c1ncccn1